Computed conformers (isolated molecules, atoms numbered as in the SMILES, hydrogens last, ±0.4 kJ/mol)

C[S@@](=O)[C@H](C#N)c1ccccc1:

conformer	shape	energy above the lowest (kJ/mol)
1	C1-S2-C4-C5 70°; S2-C4-C7-C8 105°	0.00
2	C1-S2-C4-C5 -52°; S2-C4-C7-C8 80°	8.05
3	C1-S2-C4-C5 -176°; S2-C4-C7-C8 70°	11.69

C#CCC[C@@H](N)OC(C)=O:

conformer	shape	energy above the lowest (kJ/mol)
1	C2-C3-C4-C5 179°; C3-C4-C5-N6 64°; C4-C5-N6-H17 -177°; C4-C5-O7-C8 167°; C5-O7-C8-C9 179°	0.00
2	C2-C3-C4-C5 63°; C3-C4-C5-N6 64°; C4-C5-N6-H17 63°; C4-C5-O7-C8 84°; C5-O7-C8-C9 179°	6.70
3	C2-C3-C4-C5 69°; C3-C4-C5-N6 -71°; C4-C5-N6-H17 178°; C4-C5-O7-C8 80°; C5-O7-C8-C9 178°	8.61
4	C2-C3-C4-C5 80°; C3-C4-C5-N6 178°; C4-C5-N6-H17 62°; C4-C5-O7-C8 100°; C5-O7-C8-C9 179°	8.72
5	C2-C3-C4-C5 -176°; C3-C4-C5-N6 -57°; C4-C5-N6-H17 -175°; C4-C5-O7-C8 84°; C5-O7-C8-C9 179°	9.36

CCN(C(C)=O)c1c(NC)ccc(OCC2(C(=O)O)CCC2)c1F:

conformer	shape	energy above the lowest (kJ/mol)
1	C1-C2-N3-C4 85°; C2-N3-C4-C5 -176°; C2-N3-C7-C8 -80°; C7-C8-N9-C10 -164°; C12-C13-O14-C15 -112°	0.00
2	C1-C2-N3-C4 123°; C2-N3-C4-C5 171°; C2-N3-C7-C8 107°; C7-C8-N9-C10 -162°; C12-C13-O14-C15 -115°	3.32
3	C1-C2-N3-C4 85°; C2-N3-C4-C5 -177°; C2-N3-C7-C8 -85°; C7-C8-N9-C10 163°; C12-C13-O14-C15 -1°	5.91
4	C1-C2-N3-C4 95°; C2-N3-C4-C5 9°; C2-N3-C7-C8 109°; C7-C8-N9-C10 177°; C12-C13-O14-C15 4°; hydrogen bond N9-H···O6 2.01 Å	13.95
5	C1-C2-N3-C4 -90°; C2-N3-C4-C5 -7°; C2-N3-C7-C8 80°; C7-C8-N9-C10 164°; C12-C13-O14-C15 4°	14.66